Bonds broken and formed (calculated, gas phase, 298.15 K, bond dissociation enthalpies in kcal/mol, ±0.6 kcal/mol)

Oc1ccc(Cc2ccccc2)cn1 + CCl -> C + Oc1ccc(Cc2ccc(Cl)cc2)cn1: ΔH -5.2 kcal/mol
  broken: H-C in Oc1ccc(Cc2ccccc2)cn1 113.0, C-Cl in CCl 83.6
  formed: H-C in C 104.7, C-Cl in Oc1ccc(Cc2ccc(Cl)cc2)cn1 97.1